Conformers (computed, gas phase, atoms numbered as in the SMILES, hydrogens last, machine-learned potential, ±0.1 kcal/mol)

**CO[C@]1(C)CC[C@H](N(C)C)CC1**

| conformer | shape | relative energy (kcal/mol) |
| --- | --- | --- |
| 1 | C1-O2-C3-C4 -62°; C6-C7-N8-C9 72°; O2 on C3 axial; C4 on C3 equatorial; N8 on C7 equatorial | 0.00 |
| 2 | C1-O2-C3-C4 -64°; C6-C7-N8-C9 178°; O2 on C3 axial; C4 on C3 equatorial; N8 on C7 equatorial | 0.21 |
| 3 | C1-O2-C3-C4 -48°; C6-C7-N8-C9 -168° | 5.19 |
| 4 | C1-O2-C3-C4 50°; C6-C7-N8-C9 161° | 5.39 |
| 5 | C1-O2-C3-C4 -147°; C6-C7-N8-C9 -180°; O2 on C3 axial; C4 on C3 equatorial; N8 on C7 equatorial | 5.47 |

**O[C@@]1(C(F)(F)F)CC[C@@H]1S**

| conformer | shape | relative energy (kcal/mol) |
| --- | --- | --- |
| 1 | H11-O1-C2-C3 59°; O1-C2-C3-F4 -177°; C8-C9-S10-H17 -52° | 0.00 |
| 2 | H11-O1-C2-C3 -55°; O1-C2-C3-F4 -179°; C8-C9-S10-H17 -50° | 0.89 |
| 3 | H11-O1-C2-C3 52°; O1-C2-C3-F4 -55°; C8-C9-S10-H17 159° | 1.35 |
| 4 | H11-O1-C2-C3 -173°; O1-C2-C3-F4 64°; C8-C9-S10-H17 -52° | 2.58 |
| 5 | H11-O1-C2-C3 -169°; O1-C2-C3-F4 62°; C8-C9-S10-H17 177° | 3.29 |